Reaction thermochemistry (calculated, isolated molecules, 298.15 K, machine-learned potential, ±0.6 kcal/mol)

reaction                                                       reaction enthalpy (kcal/mol)  ΔG (kcal/mol)
COc1cnc(C)nc1 + O[N+](=O)[O-] = COc1cnc(C)nc1[N+](=O)[O-] + O  -24.0                         -23.1
COc1cnc(C)nc1 + ClCl = Cc1ncc(OCCl)cn1 + Cl                    -29.5                         -28.9
COc1cnc(C)nc1 + ClCl = COc1cnc(CCl)nc1 + Cl                    -25.8                         -24.9
COc1cnc(C)nc1 + ClCl = COc1cnc(C)nc1Cl + Cl                    -29.9                         -29.3
CCCC(C)(C)C(C)C + C = CC(C)C(C)(C)C + CCC                      1.6                           -0.2
CCCC(C)(C)C(C)C + ClCl = CC(Cl)CC(C)(C)C(C)C + Cl              -30.3                         -29.0
CCCC(C)(C)C(C)C + ClCl = CCCC(C)(CCl)C(C)C + Cl                -29.0                         -28.4
CCCC(C)(C)C(C)C + C = CCC + CCCC(C)(C)C                        1.2                           -1.1
CC(N)CCCN + ClCl = CC(N)C(Cl)CCN + Cl                          -32.9                         -31.8
CC(N)CCCN + C = CCCC(C)N + CN                                  4.4                           2.6
CC(N)CCCN + ClCl = CC(N)(Cl)CCCN + Cl                          -37.9                         -35.5